Conformers of COC(=O)/C(CN1CCC[C@H](C)C1)=N/O, calculated (isolated molecules, atoms numbered as in the SMILES, hydrogens last, from a machine-learned potential, ±0.1 kcal/mol)

conformer	shape	ΔE (kcal/mol)
1	C1-O2-C3-O4 -4°; O2-C3-C5-C6 -50°; C3-C5-C6-N7 -49°; C5-C6-N7-C8 -72°; C5-N14-O15-H33 -179°; C6 on N7 equatorial; C12 on C11 equatorial	0.00
2	C1-O2-C3-O4 1°; O2-C3-C5-C6 -152°; C3-C5-C6-N7 74°; C5-C6-N7-C8 74°; C5-N14-O15-H33 -179°; C6 on N7 axial; C12 on C11 equatorial	1.51
3	C1-O2-C3-O4 -3°; O2-C3-C5-C6 -41°; C3-C5-C6-N7 -59°; C5-C6-N7-C8 163°; C5-N14-O15-H33 -179°; C6 on N7 axial; C12 on C11 equatorial	2.50
4	C1-O2-C3-O4 0°; O2-C3-C5-C6 19°; C3-C5-C6-N7 -136°; C5-C6-N7-C8 66°; C5-N14-O15-H33 -17°; C6 on N7 axial; C12 on C11 equatorial; hydrogen bond O15-H···N7 1.75 Å	2.55
5	C1-O2-C3-O4 1°; O2-C3-C5-C6 -172°; C3-C5-C6-N7 100°; C5-C6-N7-C8 168°; C5-N14-O15-H33 -179°; C6 on N7 axial; C12 on C11 equatorial	2.62